Computed geometry (gas phase, Å, at the energy minimum):

21
C7H11ClO2
C 1.2285 0.7214 -1.4265
H -1.9567 -2.6283 1.6590
H -3.1669 -1.3649 1.3125
C 2.1780 -0.2288 -2.0955
H 3.1723 -0.1481 -1.6561
H -0.1547 2.3075 0.4286
H -1.9314 -1.0613 2.5215
C -2.1251 -1.5600 1.5712
O 0.4924 1.4573 -2.0489
H -1.4535 0.6868 -0.7848
H 2.0807 1.3387 0.4101
H 2.2169 -0.0334 -3.1622
Cl 0.1242 1.2258 2.4833
H 1.8207 -1.2436 -1.9140
C -0.0396 1.2596 0.6873
H -2.1537 0.9565 0.8213
C -1.3127 0.5223 0.2838
C -1.2333 -0.9742 0.5163
H 1.4424 -0.2936 0.4462
C 1.2432 0.7143 0.0883
O -0.4718 -1.6540 -0.1414
SMILES: CC(=O)CC(Cl)CC(C)=O

18
C6H9ClO2
C 1.0137 -1.1874 0.8966
H -2.6492 0.2516 -1.1958
Cl -1.6431 -1.1132 1.3360
C -0.2701 0.9182 0.1641
C -0.5306 0.4042 -1.2410
H 0.6570 1.4922 0.1478
C 2.3833 -0.5703 0.9399
C -0.0967 -0.1972 1.1897
C -1.8799 0.6818 -1.8376
O 2.6122 0.5611 1.2959
H -2.0517 1.7585 -1.8684
H 0.8797 -1.6582 -0.0772
H -1.9422 0.2646 -2.8374
H 0.0612 0.2547 2.1646
H 0.9972 -1.9894 1.6392
O 0.3327 -0.2008 -1.8420
H -1.0795 1.5682 0.4921
H 3.2059 -1.2384 0.6332
SMILES: CC(=O)C[C@@H](Cl)CC=O

22
C7H11ClO3
H -2.9388 -0.7429 -2.1348
O 1.3508 0.9557 0.9225
H -0.8842 -2.3320 0.6243
H -1.1920 -0.4472 -2.2971
C -0.3842 -0.5731 1.7378
C 1.3230 1.1872 -0.4013
C 0.0873 0.8588 1.5930
C -1.9553 -1.0172 -1.7666
H -1.7642 -2.0761 -1.9412
C 2.7115 1.3570 -0.9379
O 0.3103 1.2434 -1.0537
H 0.2518 1.2919 2.5751
C -0.6520 -1.2826 0.4261
O -2.6599 -0.0103 0.2760
Cl 0.8131 -1.5115 2.6879
H -1.2947 -0.5535 2.3311
H 3.3025 0.4726 -0.7091
H 0.2281 -1.2775 -0.2164
C -1.8431 -0.6900 -0.3061
H 2.6683 1.5165 -2.0089
H -0.6657 1.4257 1.0493
H 3.1872 2.2050 -0.4501
SMILES: CC(=O)C[C@@H](Cl)COC(C)=O